Proton affinities, calculated (gas phase, 298.15 K, ±0.6 kcal/mol)

COc1c(CO)cccc1C(F)F

{"ion_formed": "C[OH+]c1c(CO)cccc1C(F)F", "atom": "O", "proton_affinity_kcal_per_mol": 201.8}

N#Cc1ccc(-c2cc(-c3ccco3)[nH]n2)cc1

{"ion_formed": "N#Cc1ccc(-c2cc(-c3ccco3)[nH][nH+]2)cc1", "atom": "N", "proton_affinity_kcal_per_mol": 215.9}
{"ion_formed": "[NH+]#Cc1ccc(-c2cc(-c3ccco3)[nH]n2)cc1", "atom": "N", "proton_affinity_kcal_per_mol": 201.3}